## Computed vibrations of N#C[C@@H]1C[C@@H](S(=O)(=O)c2nnno2)C[C@H]1NC1CCCCC1, C13H19N5O3S (gas phase, harmonic)

Harmonic vibrations (cm^-1): 29, 39, 56, 67, 74, 84, 104, 108, 129, 168, 177, 204, 212, 234, 255, 282, 306, 312, 328, 340, 359, 399, 442, 453, 462, 468, 482, 515, 538, 575, 583, 662, 670, 684, 723, 747, 779, 798, 814, 829, 842, 863, 891, 906, 916, 940, 946, 954, 958, 984, 1010, 1033, 1043, 1056, 1059, 1067, 1080, 1089, 1098, 1111, 1127, 1154, 1178, 1185, 1186, 1211, 1216, 1246, 1276, 1285, 1294, 1297, 1298, 1304, 1312, 1333, 1344, 1346, 1356, 1370, 1374, 1380, 1390, 1391, 1396, 1416, 1417, 1421, 1486, 1488, 1493, 1493, 1495, 1499, 1510, 1513, 1528, 2290, 2957, 2999, 3011, 3017, 3021, 3029, 3036, 3061, 3063, 3078, 3079, 3083, 3083, 3088, 3090, 3115, 3127, 3154, 3505
Zero-point energy: 209.0 kcal/mol
Entropy at 298.15 K (vibrations below 60 cm^-1 counted as 60): 608.1 J/(mol K)
Rotational constants (GHz): 0.370, 0.226, 0.166